Distorted molecules: computed positions (Å) and forces (kcal/mol/Å, ±0.2); atoms in the order of the SMILES, hydrogens last

COC(=O)C(=O)Oc1ccccc1:

Energy above the relaxed shape: 135.3 kcal/mol

{"atoms": ["C", "O", "C", "O", "C", "O", "O", "C", "C", "C", "C", "C", "C", "H", "H", "H", "H", "H", "H", "H", "H"],
 "positions": [[-3.224, -1.781, -3.104], [-2.541, -1.407, -1.718], [-1.342, -0.88, -1.945], [-0.789, -0.688, -2.984], [-0.86, -0.332, -0.599], [-1.445, -0.606, 0.451], [0.198, 0.212, -0.674], [1.095, 0.343, 0.552], [1.529, -0.304, 1.472], [2.09, 0.182, 2.754], [2.446, 1.438, 2.775], [2.05, 2.314, 1.889], [1.279, 1.837, 0.828], [-4.301, -2.199, -2.794], [-3.329, -0.817, -3.881], [-2.581, -2.612, -3.483], [1.189, -1.47, 1.455], [2.314, -0.649, 3.22], [2.995, 1.632, 3.659], [2.177, 3.504, 1.939], [0.837, 2.591, -0.106]],
 "forces": [[-25.1, 14.7, 18.1], [-31.1, -12.8, -78.2], [-32.1, 27.5, 20.7], [7.6, -8.3, -13.9], [-160.7, -118.3, 72.2], [4.7, 7.1, -28.9], [233.5, 74.5, 17.4], [-110.1, 293.2, -173.7], [25.3, -258.2, 195.0], [-50.0, -27.1, -157.6], [56.4, -21.7, 122.5], [-61.5, 128.5, -115.3], [-20.7, 17.3, -98.5], [60.0, 26.3, -14.1], [13.1, -61.2, 56.1], [-16.5, 22.5, -1.3], [27.7, 57.5, 5.9], [36.4, -69.9, 84.4], [13.0, 28.0, 14.8], [-1.1, -70.1, 2.9], [31.3, -49.3, 71.4]]}

C#C[C@@H]1C=CCC[C@H]1Br:

Energy above the relaxed shape: 82.8 kcal/mol

{"atoms": ["C", "C", "C", "C", "C", "C", "C", "C", "Br", "H", "H", "H", "H", "H", "H", "H", "H", "H"],
 "positions": [[2.504, 1.815, 0.526], [1.36, 1.161, 0.614], [0.187, 0.549, 0.872], [0.312, -0.759, 1.301], [-0.116, -1.768, 0.39], [-0.853, -1.372, -1.045], [-0.483, 0.069, -1.337], [-0.746, 1.078, -0.187], [-2.623, 0.957, 0.379], [3.565, 2.086, 0.378], [-0.321, 1.249, 1.812], [0.714, -1.065, 2.142], [-0.052, -2.738, 0.89], [-1.831, -1.612, -0.884], [-0.438, -2.07, -1.695], [0.514, 0.041, -1.595], [-1.244, 0.326, -2.052], [-0.706, 2.134, -0.549]],
 "forces": [[-121.7, -85.6, 5.8], [269.3, 138.8, -19.2], [-107.2, 158.6, 96.9], [-86.2, -124.1, -164.5], [-2.4, 63.6, 39.3], [88.9, -1.2, 111.6], [-95.6, -3.7, 7.2], [-16.7, -55.5, -43.3], [0.1, -2.2, -0.3], [-33.0, -4.7, 2.6], [36.0, -41.0, -33.7], [45.9, -19.8, 94.9], [-5.6, -5.7, -24.9], [-64.8, -3.3, 3.4], [15.2, -18.4, -38.0], [46.5, 16.4, -24.4], [13.7, 11.6, -32.7], [17.6, -23.6, 19.5]]}

O=C1[C@H](c2ccccc2)CC[C@@H]1c1cccs1:

Energy above the relaxed shape: 12.3 kcal/mol

{"atoms": ["O", "C", "C", "C", "C", "C", "C", "C", "C", "C", "C", "C", "C", "C", "C", "C", "S", "H", "H", "H", "H", "H", "H", "H", "H", "H", "H", "H", "H", "H", "H"],
 "positions": [[0.645, 2.404, -0.167], [0.672, 1.459, 0.572], [1.48, 0.187, 0.429], [1.427, -0.417, -0.947], [0.219, -0.817, -1.467], [0.148, -1.338, -2.758], [1.305, -1.488, -3.524], [2.543, -1.125, -2.979], [2.574, -0.579, -1.701], [1.033, -0.713, 1.544], [0.537, 0.312, 2.687], [-0.156, 1.392, 1.862], [-1.62, 0.995, 1.514], [-2.246, 1.375, 0.397], [-3.577, 0.887, 0.418], [-3.857, 0.074, 1.457], [-2.521, -0.023, 2.516], [2.546, 0.497, 0.618], [-0.7, -0.714, -0.901], [-0.842, -1.705, -3.159], [1.238, -1.933, -4.505], [3.407, -1.229, -3.59], [3.54, -0.279, -1.295], [0.124, -1.288, 1.266], [1.749, -1.408, 1.903], [1.417, 0.716, 3.164], [-0.033, -0.174, 3.42], [-0.163, 2.341, 2.419], [-1.833, 2.044, -0.358], [-4.271, 1.071, -0.426], [-4.846, -0.425, 1.725]],
 "forces": [[6.5, 2.3, -11.3], [-19.5, 8.2, 18.0], [35.5, 1.4, -10.0], [6.0, 8.1, 12.2], [-20.6, -6.9, -17.9], [-23.3, -15.7, -9.5], [0.0, -2.2, 10.0], [-32.0, 2.3, -2.2], [25.0, 0.4, -5.5], [-53.4, 18.2, 31.6], [37.2, -12.6, -53.7], [-20.7, -9.8, 20.6], [77.5, 13.0, 15.0], [-25.7, 14.7, -15.1], [-23.0, 4.1, -52.1], [-46.5, -21.0, 23.3], [-7.6, -8.3, 10.4], [-18.7, -3.8, -2.1], [1.7, 1.0, 1.8], [29.0, 13.9, 10.8], [1.4, 1.6, -2.0], [16.1, -1.1, -2.4], [-6.2, -0.1, 0.3], [13.1, 5.9, -2.4], [18.3, -11.4, 4.9], [6.6, 5.8, 4.9], [-22.1, -13.0, 21.3], [-0.2, -2.6, -12.2], [-2.0, -7.4, 6.5], [8.4, -2.9, 18.7], [39.0, 17.8, -12.0]]}

C[S@@](=O)CSSCOc1ccccc1:

Energy above the relaxed shape: 13.7 kcal/mol

{"atoms": ["C", "S", "O", "C", "S", "S", "C", "O", "C", "C", "C", "C", "C", "C", "H", "H", "H", "H", "H", "H", "H", "H", "H", "H", "H", "H"],
 "positions": [[-1.335, 0.38, 4.122], [-0.473, 0.779, 2.562], [1.001, 0.972, 2.923], [-0.563, -0.901, 1.836], [-2.244, -1.326, 1.285], [-2.523, -0.181, -0.37], [-1.767, -1.275, -1.613], [-0.442, -1.503, -1.506], [0.467, -0.472, -1.715], [0.066, 0.801, -2.26], [1.016, 1.757, -2.419], [2.421, 1.509, -2.173], [2.773, 0.253, -1.694], [1.778, -0.693, -1.489], [-1.358, 1.308, 4.66], [-2.289, 0.021, 3.827], [-0.725, -0.377, 4.628], [-0.213, -1.627, 2.594], [0.129, -0.871, 0.985], [-2.082, -0.774, -2.598], [-2.24, -2.195, -1.561], [-0.964, 1.052, -2.435], [0.711, 2.729, -2.812], [3.112, 2.235, -2.286], [3.774, 0.055, -1.425], [2.033, -1.682, -1.103]],
 "forces": [[34.0, -2.9, -18.2], [41.6, -3.0, 16.5], [-43.4, -5.4, -10.5], [3.7, 5.5, -0.6], [3.8, -2.5, 8.6], [5.7, -1.1, 5.1], [-28.4, 60.7, -42.6], [52.2, 0.6, 7.4], [-51.1, 39.0, -33.4], [-2.7, -39.1, 26.7], [52.7, 22.7, -13.1], [-85.8, -55.8, 11.2], [-25.0, 28.6, -9.1], [24.7, -42.4, 20.9], [-4.4, 5.8, 8.4], [-22.9, -6.0, 1.9], [-5.0, 4.8, -0.2], [-6.3, 6.3, -9.0], [-4.2, -2.4, 6.1], [12.5, -14.7, 25.6], [-20.2, -40.0, 4.2], [-3.4, -1.8, -1.9], [3.8, -6.0, 4.9], [46.0, 51.9, -10.2], [20.2, -8.4, 2.8], [1.8, 5.7, -1.6]]}

C#CCc1cccc(C2CCC2)c1:

Energy above the relaxed shape: 113.9 kcal/mol

{"atoms": ["C", "C", "C", "C", "C", "C", "C", "C", "C", "C", "C", "C", "C", "H", "H", "H", "H", "H", "H", "H", "H", "H", "H", "H", "H", "H", "H"],
 "positions": [[-3.794, 2.579, 0.204], [-2.93, 2.338, -0.39], [-1.757, 2.271, -1.31], [-1.18, 0.757, -1.391], [-1.635, -0.191, -2.228], [-1.08, -1.607, -2.148], [-0.216, -1.833, -1.129], [0.399, -0.855, -0.339], [1.493, -1.107, 0.73], [1.143, -0.82, 2.227], [2.593, -0.492, 2.403], [2.711, -0.376, 0.711], [-0.218, 0.43, -0.372], [-4.62, 2.659, 0.982], [-0.921, 2.749, -1.211], [-2.04, 2.364, -2.35], [-2.374, 0.014, -2.745], [-1.5, -2.367, -2.77], [0.206, -2.858, -1.054], [1.739, -2.23, 0.533], [0.582, 0.015, 2.277], [0.64, -1.643, 2.786], [2.962, 0.242, 2.957], [3.265, -1.361, 2.492], [3.529, -0.558, 0.195], [2.523, 0.764, 0.545], [0.198, 1.273, 0.263]],
 "forces": [[-396.6, 84.7, 299.5], [391.0, -65.6, -271.6], [-102.2, -153.6, -37.5], [16.1, 39.3, 73.4], [161.4, -122.5, 96.9], [-50.1, 100.8, 7.2], [53.0, -50.2, -5.2], [-28.9, 56.2, 32.7], [-90.3, -107.4, -50.5], [27.7, -77.3, -25.8], [40.6, -92.3, -98.6], [-51.9, 152.1, 113.0], [30.5, 3.2, -20.5], [37.8, 0.4, -43.7], [96.3, 85.8, 36.6], [-14.8, 17.0, -2.9], [-155.4, 37.7, -126.6], [-0.4, -7.6, -4.6], [-7.9, 13.9, 2.2], [-7.8, 35.3, 21.1], [-46.3, 64.8, 4.2], [14.8, 14.5, -6.3], [26.1, 76.7, 54.7], [-15.0, -1.1, 18.6], [85.9, -38.6, -49.9], [0.6, -39.5, -0.4], [-14.4, -26.6, -16.0]]}

C=CC=C(C1CC1)C1CC1:

Energy above the relaxed shape: 21.2 kcal/mol

{"atoms": ["C", "C", "C", "C", "C", "C", "C", "C", "C", "C", "H", "H", "H", "H", "H", "H", "H", "H", "H", "H", "H", "H", "H", "H"],
 "positions": [[2.804, -2.225, -0.058], [1.843, -1.306, -0.471], [0.813, -0.8, 0.476], [-0.133, 0.078, 0.194], [-1.279, 0.401, 1.069], [-1.632, -0.429, 2.219], [-2.524, -0.39, 0.978], [-0.289, 0.734, -1.115], [-0.198, 2.257, -1.302], [0.943, 1.309, -1.91], [3.545, -2.517, -0.733], [2.873, -2.495, 0.991], [1.711, -1.039, -1.472], [0.863, -1.15, 1.537], [-1.417, 1.512, 1.191], [-1.93, 0.027, 3.183], [-1.113, -1.327, 2.471], [-2.54, -1.248, 0.432], [-3.384, 0.199, 1.103], [-0.946, 0.299, -1.871], [0.045, 2.819, -0.365], [-0.827, 2.719, -1.987], [1.846, 1.342, -1.343], [0.905, 1.306, -2.983]],
 "forces": [[-56.4, 59.4, 2.4], [13.6, -44.3, 70.4], [38.2, -25.4, 21.3], [-29.4, 15.4, -18.2], [30.7, 44.3, 4.1], [-19.1, 3.4, 39.4], [13.3, 35.0, 53.2], [29.6, 28.7, -68.2], [55.9, -47.8, 46.9], [-65.6, 29.9, 46.9], [21.9, -16.4, -19.1], [0.5, -1.4, -4.9], [4.5, 8.3, -31.1], [0.8, 0.9, -25.0], [0.3, -29.7, -2.8], [-4.3, 1.6, -23.0], [9.5, -12.3, -12.3], [-4.0, -45.9, -36.2], [-27.7, 4.8, -4.0], [-7.3, -5.3, 15.8], [-3.1, -10.4, -26.8], [-24.2, 15.9, -21.6], [13.3, -0.1, -5.3], [8.9, -8.7, -2.2]]}

COC[C@@H]1C[C@@H]1C(F)(F)F:

Energy above the relaxed shape: 28.1 kcal/mol

{"atoms": ["C", "O", "C", "C", "C", "C", "C", "F", "F", "F", "H", "H", "H", "H", "H", "H", "H", "H", "H"],
 "positions": [[-0.768, -2.054, 2.179], [-0.731, -0.707, 1.772], [0.131, -0.53, 0.668], [0.132, 0.93, 0.331], [-0.9, 1.504, -0.59], [0.428, 1.271, -1.016], [0.976, 0.569, -2.134], [2.178, 0.023, -1.893], [1.088, 1.263, -3.274], [0.133, -0.443, -2.378], [0.227, -2.409, 2.465], [-1.15, -2.698, 1.381], [-1.43, -2.117, 3.038], [-0.211, -1.133, -0.178], [1.144, -0.863, 0.928], [0.438, 1.558, 1.158], [-1.569, 0.8, -1.061], [-1.323, 2.471, -0.366], [1.094, 2.383, -1.025]],
 "forces": [[-0.2, -0.3, 0.8], [0.7, -3.5, 1.1], [-10.3, 0.6, 9.8], [-13.7, -43.9, 42.5], [-62.0, -18.8, 2.6], [134.7, 191.2, -21.1], [-3.9, -44.3, -24.1], [-1.0, 6.2, 1.6], [-2.1, 3.0, 12.3], [-3.7, -22.2, -20.2], [-0.1, 0.0, 0.1], [0.0, 0.1, 0.0], [0.0, -0.2, 0.0], [-0.1, 0.2, -0.2], [0.1, 1.2, -0.4], [6.7, 1.4, -6.8], [-11.5, -1.8, 10.1], [6.2, 2.6, -6.8], [-39.6, -71.4, -1.4]]}

NC(=O)[C@@H](Cl)C[N+](=O)[O-]:

Energy above the relaxed shape: 5.1 kcal/mol

{"atoms": ["N", "C", "O", "C", "Cl", "C", "N", "O", "O", "H", "H", "H", "H", "H"],
 "positions": [[-0.703, 1.102, 1.824], [-1.004, 0.411, 0.703], [-1.935, -0.395, 0.616], [-0.187, 0.713, -0.568], [1.244, 1.737, -0.27], [0.222, -0.595, -1.223], [1.214, -1.39, -0.452], [1.247, -1.263, 0.783], [1.962, -2.148, -1.099], [-1.188, 0.788, 2.7], [0.151, 1.551, 1.936], [-0.865, 1.187, -1.209], [0.647, -0.415, -2.216], [-0.7, -1.206, -1.351]],
 "forces": [[-55.1, -33.2, 29.8], [-17.4, -16.3, 6.3], [25.0, 23.2, -0.6], [22.2, -32.2, 38.4], [-5.2, 1.8, -6.4], [-18.8, -0.5, -20.1], [27.8, -19.2, 15.5], [-5.7, -0.8, -32.8], [-26.5, 24.3, 16.1], [16.9, 11.6, -36.0], [33.4, 17.0, -0.4], [-15.8, 21.7, -24.8], [2.0, -3.0, 8.2], [17.2, 5.6, 6.8]]}